Geometry, calculated (gas phase, Å, at the energy minimum)

17
C8H7ClO
C -0.269 -2.574 -3.207
C -1.152 2.014 2.358
H -1.974 2.400 1.763
H 0.525 -3.315 -3.278
C 1.196 1.289 1.530
H -0.680 2.819 2.909
C -0.023 -1.668 -2.092
H -1.213 -3.098 -3.070
C 1.584 0.407 0.480
H 1.836 1.827 2.207
O -0.649 0.518 0.536
C 0.430 -0.037 -0.093
H 2.578 0.131 0.178
C 0.178 -0.916 -1.169
H -0.313 -2.028 -4.147
Cl -1.891 0.915 3.576
C -0.162 1.319 1.520

Structure: CC#Cc1ccc(CCl)o1

14
C5H8S
H -0.204 3.356 2.121
H -0.536 -2.217 -0.894
H 1.168 0.319 -0.801
H 0.689 -0.706 1.428
H -1.069 1.719 -1.005
C -0.139 1.212 1.388
S -1.065 0.535 -1.627
C 0.388 -1.666 -1.068
H 1.190 -2.152 -0.513
C -0.173 2.355 1.770
C -0.081 -0.156 0.880
C 0.242 -0.223 -0.614
H 0.624 -1.720 -2.129
H -1.034 -0.655 1.062

Structure: C#CC[C@@H](C)S

24
C9H10N2O3
H -1.190 -0.637 -1.465
C 1.100 -2.036 1.349
C -0.984 2.332 0.131
O 1.867 1.805 -0.012
H -0.861 -1.468 0.693
C -1.407 0.384 -1.182
H -0.439 2.865 0.895
H -0.405 -0.783 2.237
H 2.816 1.885 0.102
H 2.810 -3.556 -0.865
C -2.398 1.106 -1.834
N -2.712 2.371 -1.542
C 1.499 -2.544 -0.009
H -2.973 0.645 -2.627
H 0.791 -2.900 1.940
N 1.596 0.600 0.648
O 0.880 -2.374 -1.028
C -0.029 -1.029 1.242
O 2.642 -3.253 0.036
C 0.369 0.252 0.552
C -0.676 1.010 -0.175
C -2.006 2.957 -0.572
H -2.270 3.983 -0.347
H 1.978 -1.613 1.831

Structure: O=C(O)CC/C(=N/O)c1ccncc1

24
C11H10N2S
C -1.272 -0.805 0.555
C 0.729 -1.761 -0.648
N -1.241 2.939 0.128
C -1.371 2.989 -1.193
H 2.483 -2.548 -1.593
S -1.406 4.555 -1.993
C 0.136 -1.354 0.548
C -1.224 1.720 0.671
H 0.421 -1.118 2.660
C 2.183 -1.901 1.716
N -1.470 0.618 -1.413
H 3.783 -2.672 0.510
C -1.485 1.826 -1.963
H -1.117 1.672 1.747
H -1.594 1.882 -3.038
C 2.035 -2.234 -0.660
H 0.163 -1.696 -1.568
C 0.874 -1.428 1.726
H -1.936 -1.470 0.003
H -1.233 5.237 -0.856
C -1.337 0.555 -0.082
C 2.767 -2.304 0.522
H -1.631 -0.744 1.582
H 2.743 -1.955 2.640

Structure: Sc1cnc(Cc2ccccc2)cn1

33
C13H17O2P
H -3.344 0.572 -0.420
H -2.640 1.783 -1.494
C -1.783 1.020 2.157
H -1.153 1.515 2.895
C -0.176 -2.061 -1.176
P -2.103 2.266 0.803
H 2.869 -2.086 1.057
H -2.742 0.777 2.608
C 1.293 -0.196 -2.624
H 0.260 1.932 0.164
C -0.389 2.776 0.389
C -2.449 1.160 -0.621
O -1.773 -1.255 1.409
H 1.866 0.529 -3.185
C -1.161 -0.254 1.690
C -0.335 -1.968 -2.555
H 0.031 3.341 1.221
C 2.821 -0.365 2.255
H 2.244 0.457 2.650
H -0.764 -2.763 -0.603
H 0.352 -2.184 1.348
H -1.626 0.480 -0.847
C 2.273 -1.270 1.448
H 3.861 -0.439 2.536
H -1.034 -2.620 -3.060
C 1.459 -0.295 -1.248
C 0.395 -1.033 -3.280
H -0.432 3.437 -0.476
H 0.267 -0.958 -4.350
C 0.720 -1.224 -0.515
O 0.180 -0.143 1.572
H 2.163 0.349 -0.737
C 0.849 -1.282 0.990

Structure: C=C[C@@H](OC(=O)CP(C)C)c1ccccc1

27
C10H14S3
C -1.061 -1.426 0.496
H -1.421 2.406 2.663
H 4.422 0.058 -1.081
H -1.941 -0.044 2.547
H -0.951 -2.226 -2.798
H -3.060 0.957 1.637
H 4.743 -1.086 0.234
C -1.754 -0.219 0.428
C -1.178 -1.669 -1.900
H 2.033 0.968 -1.593
H 0.545 0.308 -0.890
C -0.775 -2.149 -0.659
H -2.699 1.187 -0.892
S 1.617 1.994 0.468
C 1.575 0.582 -0.680
C -2.157 0.252 -0.824
S 0.634 1.343 2.116
C -2.031 0.589 1.664
C -1.108 1.799 1.813
C 4.104 -0.270 -0.093
S 2.421 -0.904 -0.141
H -0.226 -3.078 -0.589
H -2.191 -0.086 -2.941
H 4.179 0.553 0.615
C -1.871 -0.465 -1.980
H -1.122 2.424 0.922
H -0.729 -1.794 1.457

Structure: CSCSSCCc1ccccc1